# Electron affinities of radicals (computed, gas phase, 298.15 K, ±0.5 kcal/mol)

radical: anion | electron affinity (kcal/mol)
- [NH]N=CC=Cc1cccs1: [NH-]N=CC=Cc1cccs1 | 42.4
- [CH2]C(=O)c1cncs1: [CH2-]C(=O)c1cncs1 | 54.1
- COC1CC(C[NH])CO1: COC1CC(C[NH-])CO1 | 22.6